## Geometry (computed, isolated molecules, Å, at the energy minimum)

20
C6H9FN2O2
C -0.2030 -1.1237 -0.5741
H -0.1415 1.1058 0.4830
C -0.5367 -2.4158 -1.2628
H -0.3731 2.9679 2.2723
F -2.2222 -3.7158 -2.2728
C 0.4488 3.3352 1.6590
H 0.0283 3.7040 0.7241
H -2.6372 -2.4584 -0.7595
O -1.0600 -0.2694 -0.3781
N 0.8410 1.1274 0.7320
H 2.6078 0.0905 0.6743
H -0.2527 -3.2376 -0.6041
C -1.9957 -2.5025 -1.6369
H 0.0966 -2.5047 -2.1465
C 1.4198 2.2247 1.3806
N 1.1431 -1.0353 -0.2082
H 0.9637 4.1382 2.1733
C 1.5636 0.0289 0.3924
O 2.5897 2.2467 1.6731
H -2.2804 -1.7062 -2.3209

Structure: CC(=O)N/C=N\C(=O)CCF